**Isomers, computed (gas phase, 298.15 K)**

C14H22N4O4S (±1 kcal/mol):

| isomer | relative enthalpy (kcal/mol) |
| --- | --- |
| CC(=O)N(C)c1cnc(N[C@H](N(C)C)[C@@]2(O)CCSO2)c(O)c1 | 0.0 |
| CC(=O)Nc1cc(OC[C@H]2C[C@H](CS(C)(=O)=O)C[C@@H]2C)nnn1 | 16.4 |
| CCO[C@H]1S[C@@](N)(C(=O)Oc2cncnn2)OC[C@H]1C(C)(C)C | 28.2 |
| CN(CCC(=O)c1ncccc1[C@H](O)S(C)(=O)=O)[C@H]1C[N@]1CN | 36.2 |
| CC[C@](C)(c1nc(/C=N/OC)sc1N(C)C)[C@@H](/C=N/O)C(=O)O | 65.4 |

C7H12ClP (±0.19 kcal/mol):

| isomer | relative enthalpy (kcal/mol) |
| --- | --- |
| CP(C)[C@H]1[C@H]2[C@H](CCl)[C@H]21 | 0.0 |
| CP(C)[C@H]1[C@H]2[C@@H](CCl)[C@H]21 | 2.4 |

C5H10NO4P (±0.5 kcal/mol):

| isomer | relative enthalpy (kcal/mol) |
| --- | --- |
| C[C@H](CCC#N)OP(=O)(O)O | 0.0 |
| N#CCCCCOP(=O)(O)O | 4.8 |
| COP(=O)(OC)OCCC#N | 32.1 |
| CP(C)N(CC(=O)O)C(=O)O | 55.2 |
| COC(=O)N(C(=O)O)P(C)C | 60.8 |
| CC(=O)ON(C(=O)O)P(C)C | 95.8 |
| CP(C)(=O)CC(=O)C[N+](=O)[O-] | 122.8 |
| CP(C)COC(=O)C[N+](=O)[O-] | 153.5 |

C10H14BrN8P (±0.3 kcal/mol):

| isomer | relative enthalpy (kcal/mol) |
| --- | --- |
| CN/C(=C(\C=C/c1[nH]nnc1Br)n1ncnn1)P(C)C | 0.0 |
| CN/C(=C(\C=C\c1[nH]nnc1Br)n1ncnn1)P(C)C | 3.1 |
| CN/C(=C(/C=C/c1[nH]nnc1Br)n1ncnn1)P(C)C | 4.0 |
| CN/C(=C(/C=C\c1[nH]nnc1Br)n1ncnn1)P(C)C | 4.5 |